Bond lengths and angles, calculated (gas phase, atoms numbered as in the SMILES, hydrogens last):

OB(O)[C@@H]1CCC[C@@H]2CCCO[C@@H]21:

bond     length (Å)
O1-B2    1.354
B2-O3    1.368
B2-C4    1.594
C4-C5    1.540
C5-C6    1.524
C6-C7    1.524
C7-C8    1.527
C8-C9    1.530
C9-C10   1.526
C10-C11  1.516
C11-O12  1.423
O12-C13  1.434
C13-C4   1.528
C13-C8   1.529

angle       value (degrees)
O1-B2-O3    116.0
O1-B2-C4    122.2
O3-B2-C4    121.8
B2-C4-C5    110.6
B2-C4-C13   113.8
C5-C4-C13   110.7
C4-C5-C6    111.4
C5-C6-C7    110.7
C6-C7-C8    111.4
C7-C8-C9    112.9
C7-C8-C13   111.1
C9-C8-C13   109.4
C8-C9-C10   111.4
C9-C10-C11  109.9

OB(O)[C@@H]1CCC[C@@H]2CCCO[C@H]21:

bond     length (Å)
O1-B2    1.366
B2-O3    1.359
B2-C4    1.587
C4-C5    1.534
C5-C6    1.524
C6-C7    1.524
C7-C8    1.524
C8-C9    1.524
C9-C10   1.524
C10-C11  1.516
C11-O12  1.423
O12-C13  1.433
C13-C4   1.525
C13-C8   1.524

angle       value (degrees)
O1-B2-O3    118.7
O1-B2-C4    118.5
O3-B2-C4    122.8
B2-C4-C5    112.9
B2-C4-C13   113.6
C5-C4-C13   109.5
C4-C5-C6    112.1
C5-C6-C7    110.9
C6-C7-C8    111.3
C7-C8-C9    112.8
C7-C8-C13   110.1
C9-C8-C13   109.9
C8-C9-C10   110.3
C9-C10-C11  109.8